# Calculated enthalpies of isomers (isolated molecules, 298.15 K)

## C7H10O (±0.18 kcal/mol)

| isomer | relative enthalpy (kcal/mol) |
| --- | --- |
| C#CC/C=C/COC | 0.0 |
| C#CC/C=C\COC | 2.3 |

## C14H21N3O3 (±0.3 kcal/mol)

| isomer | relative enthalpy (kcal/mol) |
| --- | --- |
| Cc1ccnn1C(=O)OCNC[C@@]12CCCO[C@@H]1CC2 | 0.0 |
| Cc1ccnn1C(=O)OCNC[C@@]12CCCO[C@H]1CC2 | 8.9 |

## C5H8F2N2O (±0.5 kcal/mol)

| isomer | relative enthalpy (kcal/mol) |
| --- | --- |
| NC[C@@H]1NC(=O)[C@H]1C(F)F | 15.5 |
| O=C(NC(F)F)NC1CC1 | 10.2 |
| C=C(C)NC(=O)NC(F)F | 0.0 |

## C10H14FN3O2 (±0.7 kcal/mol)

| isomer | relative enthalpy (kcal/mol) |
| --- | --- |
| CC(=O)[C@@H]1CCc2nn(CCO)nc2[C@@H]1F | 0.0 |
| O=C(Cn1cc(F)cn1)[C@@H]1CCCNCO1 | 24.7 |

## C18H27N3O3 (±0.3 kcal/mol)

| isomer | relative enthalpy (kcal/mol) |
| --- | --- |
| NC(=O)c1ccccc1O[C@@H](N)[C@@H]1NC[C@H]2CCCC[C@@H]2C[C@@H]1O | 3.5 |
| NC(=O)c1ccccc1O[C@@H](N)[C@H]1NC[C@@H]2CCCC[C@H]2C[C@@H]1O | 0.0 |
| NC(=O)c1ccccc1O[C@@H](N)[C@@H]1NC[C@@H]2CCCC[C@@H]2C[C@H]1O | 8.9 |
| NC(=O)c1ccccc1O[C@@H](N)[C@@H]1NC[C@H]2CCCC[C@@H]2C[C@H]1O | 2.0 |

## C6H12O3 (±0.19 kcal/mol)

| isomer | relative enthalpy (kcal/mol) |
| --- | --- |
| CC(=O)C[C@@H](O)[C@@H](C)O | 0.1 |
| CC(=O)C[C@@H](O)[C@H](C)O | 0.0 |

## C12H18 (±0.2 kcal/mol)

| isomer | relative enthalpy (kcal/mol) |
| --- | --- |
| C=CC[C@H]1C=C[C@H](C(C)C)C=C1 | 0.1 |
| C=CC[C@H]1C=C[C@@H](C(C)C)C=C1 | 0.0 |

## C14H26BN3O4S2 (±0.3 kcal/mol)

| isomer | relative enthalpy (kcal/mol) |
| --- | --- |
| CC(C)(C)[C@@]1(S(N)(=O)=O)CC[C@@H](B(O)O)C[C@H]1CNc1cncs1 | 1.6 |
| CC(C)(C)[C@@]1(S(N)(=O)=O)CC[C@@H](B(O)O)C[C@@H]1CNc1cncs1 | 0.0 |
| CC(C)(C)[C@@]1(S(N)(=O)=O)CC[C@H](B(O)O)C[C@@H]1CNc1cncs1 | 0.1 |